**Bond lengths and angles, computed (isolated molecules, atoms numbered as in the SMILES, hydrogens last)**

C(=N/[C@H]1CC[C@@H]2CCCC[C@H]21)/c1ccccc1

bond: length (Å)
C1=N2: 1.273
N2-C3: 1.455
C3-C4: 1.554
C4-C5: 1.546
C5-C6: 1.525
C6-C7: 1.517
C7-C8: 1.530
C8-C9: 1.529
C9-C10: 1.530
C10-C11: 1.517
C1-C12: 1.484
C12:C13: 1.397
C13:C14: 1.390
C14:C15: 1.391
C15:C16: 1.391
C16:C17: 1.389
C11-C3: 1.532
C17:C12: 1.397
C11-C6: 1.525
C1-H18: 1.090
C3-H19: 1.093
C4-H20: 1.090
C4-H21: 1.090
C5-H22: 1.093
C5-H23: 1.089
C6-H24: 1.096
C7-H25: 1.092
C7-H26: 1.096
C8-H27: 1.094
C8-H28: 1.091
C9-H29: 1.095
C9-H30: 1.091
C10-H31: 1.092
C10-H32: 1.093
C11-H33: 1.100
C13-H34: 1.081
C14-H35: 1.081
C15-H36: 1.081
C16-H37: 1.081
C17-H38: 1.083

angle: value (degrees)
N2-C1-C12: 129.9
C1-N2-C3: 121.0
N2-C3-C4: 109.5
N2-C3-C11: 108.9
C4-C3-C11: 103.2
C3-C4-C5: 106.6
C4-C5-C6: 104.2
C5-C6-C7: 118.1
C5-C6-C11: 102.1
C7-C6-C11: 111.3
C6-C7-C8: 109.6
C7-C8-C9: 111.9
C8-C9-C10: 111.9
C9-C10-C11: 109.2

C(=N/[C@H]1CC[C@@H]2CCCC[C@@H]21)/c1ccccc1

bond: length (Å)
C1=N2: 1.274
N2-C3: 1.452
C3-C4: 1.537
C4-C5: 1.548
C5-C6: 1.534
C6-C7: 1.529
C7-C8: 1.525
C8-C9: 1.525
C9-C10: 1.527
C10-C11: 1.524
C1-C12: 1.488
C12:C13: 1.396
C13:C14: 1.390
C14:C15: 1.391
C15:C16: 1.390
C16:C17: 1.390
C11-C3: 1.533
C17:C12: 1.395
C11-C6: 1.534
C1-H18: 1.089
C3-H19: 1.091
C4-H20: 1.089
C4-H21: 1.090
C5-H22: 1.090
C5-H23: 1.090
C6-H24: 1.093
C7-H25: 1.092
C7-H26: 1.095
C8-H27: 1.095
C8-H28: 1.091
C9-H29: 1.091
C9-H30: 1.094
C10-H31: 1.093
C10-H32: 1.094
C11-H33: 1.095
C13-H34: 1.082
C14-H35: 1.081
C15-H36: 1.081
C16-H37: 1.081
C17-H38: 1.083

angle: value (degrees)
N2-C1-C12: 128.6
C1-N2-C3: 120.3
N2-C3-C4: 111.9
N2-C3-C11: 109.8
C4-C3-C11: 104.2
C3-C4-C5: 106.1
C4-C5-C6: 105.7
C5-C6-C7: 112.1
C5-C6-C11: 103.0
C7-C6-C11: 111.6
C6-C7-C8: 111.9
C7-C8-C9: 110.8
C8-C9-C10: 110.8
C9-C10-C11: 112.7

Cn1ncc(N)n1

bond: length (Å)
C1-N2: 1.442
N2:N3: 1.316
N3:C4: 1.336
C4:C5: 1.401
C5-N6: 1.390
C5:N7: 1.332
N7:N2: 1.333
C1-H8: 1.084
C1-H9: 1.087
C1-H10: 1.086
C4-H11: 1.074
N6-H12: 1.006
N6-H13: 1.008

angle: value (degrees)
C1-N2-N3: 122.6
C1-N2-N7: 121.6
N3-N2-N7: 115.7
N2-N3-C4: 104.0
N3-C4-C5: 108.2
C4-C5-N6: 129.5
C4-C5-N7: 108.6
N6-C5-N7: 121.7
C5-N7-N2: 103.5

CCc1cnc2cc(F)ccc2c1

bond: length (Å)
C1-C2: 1.528
C2-C3: 1.502
C3:C4: 1.420
C4:N5: 1.312
N5:C6: 1.364
C6:C7: 1.415
C7:C8: 1.363
C8-F9: 1.343
C8:C10: 1.406
C10:C11: 1.370
C11:C12: 1.416
C12:C13: 1.413
C13:C3: 1.370
C12:C6: 1.416
C1-H14: 1.089
C1-H15: 1.089
C1-H16: 1.089
C2-H17: 1.092
C2-H18: 1.090
C4-H19: 1.086
C7-H20: 1.079
C10-H21: 1.080
C11-H22: 1.082
C13-H23: 1.084

angle: value (degrees)
C1-C2-C3: 111.8
C2-C3-C4: 119.8
C2-C3-C13: 123.0
C4-C3-C13: 117.2
C3-C4-N5: 125.4
C4-N5-C6: 117.3
N5-C6-C7: 118.0
N5-C6-C12: 122.3
C7-C6-C12: 119.7
C6-C7-C8: 118.6
C7-C8-F9: 119.6
C7-C8-C10: 123.1
F9-C8-C10: 117.4
C8-C10-C11: 118.7

C=C[C@H](CN)CC(N)=O

bond: length (Å)
C1=C2: 1.333
C2-C3: 1.504
C3-C4: 1.533
C4-N5: 1.466
C3-C6: 1.530
C6-C7: 1.514
C7-N8: 1.362
C7=O9: 1.217
C1-H10: 1.081
C1-H11: 1.080
C2-H12: 1.086
C3-H13: 1.094
C4-H14: 1.090
C4-H15: 1.095
N5-H16: 1.011
N5-H17: 1.014
C6-H18: 1.088
C6-H19: 1.089
N8-H20: 1.005
N8-H21: 1.009

angle: value (degrees)
C1-C2-C3: 126.8
C2-C3-C4: 109.2
C2-C3-C6: 112.8
C4-C3-C6: 112.6
C3-C4-N5: 110.7
C3-C6-C7: 111.4
C6-C7-N8: 114.4
C6-C7-O9: 122.4
N8-C7-O9: 123.2

O=C=C([SiH3])CC(F)F

bond: length (Å)
O1=C2: 1.159
C2=C3: 1.316
C3-Si4: 1.846
C3-C5: 1.516
C5-C6: 1.508
C6-F7: 1.360
C6-F8: 1.358
Si4-H9: 1.476
Si4-H10: 1.473
Si4-H11: 1.477
C5-H12: 1.090
C5-H13: 1.090
C6-H14: 1.089

angle: value (degrees)
O1-C2-C3: 177.6
C2-C3-Si4: 116.3
C2-C3-C5: 120.8
Si4-C3-C5: 122.9
C3-C5-C6: 111.7
C5-C6-F7: 109.6
C5-C6-F8: 109.7
F7-C6-F8: 107.1